## Bonds broken and formed, computed (gas phase, 298.15 K, bond dissociation enthalpies in kJ/mol, ±2 kJ/mol)

C#CCOC(=O)CO + F -> C#CCOC(=O)C(O)F + [H][H]
Broken: C-H in C#CCOC(=O)CO 353.6, F-H in F 570.3
Formed: C-F in C#CCOC(=O)C(O)F 426.6, H-H in [H][H] 435.4
ΔH = 923.9 - 862.0 = 61.9 kJ/mol

C#CCOC(=O)COC(C)=O + O -> CC(=O)OCC(=O)OCO + C#C
Broken: C-C in C#CCOC(=O)COC(C)=O 507.6, O-H in O 496.4
Formed: C-O in CC(=O)OCC(=O)OCO 421.7, C-H in C#C 557.2
ΔH = 1004.0 - 978.9 = 25.1 kJ/mol